## Conformers (computed, gas phase, atoms numbered as in the SMILES, hydrogens last, machine-learned potential, ±0.1 kcal/mol)

### CC[C@@H]1CO[C@@H](/C=C/n2nc(O)nc2SC#N)C1

| conformer | shape | energy above the lowest (kcal/mol) |
| --- | --- | --- |
| 1 | C1-C2-C3-C4 -179°; O5-C6-C7-C8 6°; C7-C8-N9-N10 10°; N10-C11-O12-H30 -179°; N13-C14-S15-C16 -125° | 0.00 |
| 2 | C1-C2-C3-C4 -178°; O5-C6-C7-C8 5°; C7-C8-N9-N10 10°; N10-C11-O12-H30 0°; N13-C14-S15-C16 -126° | 0.38 |
| 3 | C1-C2-C3-C4 -63°; O5-C6-C7-C8 3°; C7-C8-N9-N10 -2°; N10-C11-O12-H30 178°; N13-C14-S15-C16 113° | 1.66 |
| 4 | C1-C2-C3-C4 -64°; O5-C6-C7-C8 3°; C7-C8-N9-N10 -6°; N10-C11-O12-H30 180°; N13-C14-S15-C16 -16° | 2.34 |

### CC[C@@H]1CO[C@H](/C=C/n2nc(O)nc2SC#N)C1

| conformer | shape | energy above the lowest (kcal/mol) |
| --- | --- | --- |
| 1 | C1-C2-C3-C4 -64°; O5-C6-C7-C8 -6°; C7-C8-N9-N10 -12°; N10-C11-O12-H30 0°; N13-C14-S15-C16 126° | 0.00 |
| 2 | C1-C2-C3-C4 178°; O5-C6-C7-C8 -7°; C7-C8-N9-N10 -10°; N10-C11-O12-H30 0°; N13-C14-S15-C16 126° | 0.00 |
| 3 | C1-C2-C3-C4 -63°; O5-C6-C7-C8 -3°; C7-C8-N9-N10 3°; N10-C11-O12-H30 -179°; N13-C14-S15-C16 -112° | 0.42 |
| 4 | C1-C2-C3-C4 -178°; O5-C6-C7-C8 -2°; C7-C8-N9-N10 3°; N10-C11-O12-H30 0°; N13-C14-S15-C16 -114° | 0.89 |
| 5 | C1-C2-C3-C4 -62°; O5-C6-C7-C8 120°; C7-C8-N9-N10 0°; N10-C11-O12-H30 -180°; N13-C14-S15-C16 -120° | 0.90 |

### CC(=O)c1cc2c(c(C(=O)[C@@H]3CCCCOC3)c1)CNCN2

| conformer | shape | energy above the lowest (kcal/mol) |
| --- | --- | --- |
| 1 | C1-C2-C4-C5 179°; C7-C8-C9-O10 27°; C8-C9-C11-C12 -173° | 0.00 |
| 2 | C1-C2-C4-C5 178°; C7-C8-C9-O10 27°; C8-C9-C11-C12 51° | 0.01 |
| 3 | C1-C2-C4-C5 177°; C7-C8-C9-O10 22°; C8-C9-C11-C12 56° | 0.03 |
| 4 | C1-C2-C4-C5 -177°; C7-C8-C9-O10 22°; C8-C9-C11-C12 -96° | 0.50 |
| 5 | C1-C2-C4-C5 2°; C7-C8-C9-O10 27°; C8-C9-C11-C12 -173° | 0.88 |

### CNCN(C)[C@@H]1C[C@@H](NC(C)=O)OC[C@@]1(Cl)OC

| conformer | shape | energy above the lowest (kcal/mol) |
| --- | --- | --- |
| 1 | C1-N2-C3-N4 164°; N2-C3-N4-C5 -64°; C3-N4-C6-C7 173°; C7-C8-N9-C10 -168°; C8-N9-C10-C11 10°; N4 on C6 equatorial; N9 on C8 axial; Cl16 on C15 axial; O17 on C15 equatorial; hydrogen bond N2-H···O17 2.25 Å | 0.00 |
| 2 | C1-N2-C3-N4 -175°; N2-C3-N4-C5 55°; C3-N4-C6-C7 -155°; C7-C8-N9-C10 -74°; C8-N9-C10-C11 -169°; N4 on C6 equatorial; N9 on C8 axial; Cl16 on C15 axial; O17 on C15 equatorial; hydrogen bond N2-H···O17 2.13 Å | 1.02 |
| 3 | C1-N2-C3-N4 -178°; N2-C3-N4-C5 -74°; C3-N4-C6-C7 31°; C7-C8-N9-C10 -73°; C8-N9-C10-C11 -166°; N4 on C6 equatorial; N9 on C8 axial; Cl16 on C15 axial; O17 on C15 equatorial | 1.18 |
| 4 | C1-N2-C3-N4 -57°; N2-C3-N4-C5 -75°; C3-N4-C6-C7 34°; C7-C8-N9-C10 -70°; C8-N9-C10-C11 -171°; N4 on C6 equatorial; N9 on C8 axial; Cl16 on C15 axial; O17 on C15 equatorial | 1.36 |
| 5 | C1-N2-C3-N4 -76°; N2-C3-N4-C5 -75°; C3-N4-C6-C7 -77°; C7-C8-N9-C10 -66°; C8-N9-C10-C11 -167°; N4 on C6 equatorial; N9 on C8 axial; Cl16 on C15 axial; O17 on C15 equatorial | 2.38 |

### CNCN(C)[C@@H]1C[C@@H](NC(C)=O)OC[C@]1(Cl)OC

| conformer | shape | energy above the lowest (kcal/mol) |
| --- | --- | --- |
| 1 | C1-N2-C3-N4 -176°; N2-C3-N4-C5 60°; C3-N4-C6-C7 -32°; C7-C8-N9-C10 -78°; C8-N9-C10-C11 -177°; N4 on C6 axial; N9 on C8 equatorial; Cl16 on C15 axial; O17 on C15 equatorial | 0.00 |
| 2 | C1-N2-C3-N4 -98°; N2-C3-N4-C5 -163°; C3-N4-C6-C7 -149°; C7-C8-N9-C10 -152°; C8-N9-C10-C11 -177°; N4 on C6 equatorial; N9 on C8 axial; Cl16 on C15 equatorial; O17 on C15 axial | 1.18 |
| 3 | C1-N2-C3-N4 -72°; N2-C3-N4-C5 121°; C3-N4-C6-C7 -178°; C7-C8-N9-C10 -79°; C8-N9-C10-C11 -180°; N4 on C6 axial; N9 on C8 equatorial; Cl16 on C15 axial; O17 on C15 equatorial | 1.43 |
| 4 | C1-N2-C3-N4 -60°; N2-C3-N4-C5 153°; C3-N4-C6-C7 -91°; C7-C8-N9-C10 -79°; C8-N9-C10-C11 -175° | 1.84 |
| 5 | C1-N2-C3-N4 59°; N2-C3-N4-C5 -110°; C3-N4-C6-C7 48°; C7-C8-N9-C10 -79°; C8-N9-C10-C11 -173° | 2.86 |

### CNCN(C)[C@@H]1C[C@H](NC(C)=O)OC[C@]1(Cl)OC

| conformer | shape | energy above the lowest (kcal/mol) |
| --- | --- | --- |
| 1 | C1-N2-C3-N4 -178°; N2-C3-N4-C5 165°; C3-N4-C6-C7 -90°; C7-C8-N9-C10 82°; C8-N9-C10-C11 178°; N4 on C6 equatorial; N9 on C8 equatorial; Cl16 on C15 equatorial; O17 on C15 axial | 0.00 |
| 2 | C1-N2-C3-N4 -58°; N2-C3-N4-C5 -77°; C3-N4-C6-C7 42°; C7-C8-N9-C10 148°; C8-N9-C10-C11 173°; N4 on C6 equatorial; N9 on C8 equatorial; Cl16 on C15 equatorial; O17 on C15 axial | 0.09 |
| 3 | C1-N2-C3-N4 179°; N2-C3-N4-C5 69°; C3-N4-C6-C7 -91°; C7-C8-N9-C10 84°; C8-N9-C10-C11 -179°; N4 on C6 equatorial; N9 on C8 equatorial; Cl16 on C15 equatorial; O17 on C15 axial | 1.39 |
| 4 | C1-N2-C3-N4 180°; N2-C3-N4-C5 69°; C3-N4-C6-C7 67°; C7-C8-N9-C10 88°; C8-N9-C10-C11 179°; N4 on C6 equatorial; N9 on C8 equatorial; Cl16 on C15 equatorial; O17 on C15 axial | 1.70 |
| 5 | C1-N2-C3-N4 -163°; N2-C3-N4-C5 -54°; C3-N4-C6-C7 72°; C7-C8-N9-C10 167°; C8-N9-C10-C11 -16°; N4 on C6 equatorial; N9 on C8 equatorial; Cl16 on C15 equatorial; O17 on C15 axial | 4.36 |